**Acidities, calculated (gas phase, 298.15 K, ±0.5 kcal/mol)**

CC(=O)OC=CCC(N)=O:

| ion formed | atom | deprotonation enthalpy (kcal/mol) |
| --- | --- | --- |
| [CH2-]C(=O)OC=CCC(N)=O | C | 352.4 |
| CC(=O)OC=C[CH-]C(N)=O | C | 354.4 |
| CC(=O)OC=CCC([NH-])=O | N | 356.0 |

NCc1nc(N)cc(S)n1:

| ion formed | atom | deprotonation enthalpy (kcal/mol) |
| --- | --- | --- |
| NCc1nc(N)cc([S-])n1 | S | 333.0 |
| [NH-]c1cc(S)nc(CN)n1 | N | 346.6 |

COCC(N)CS:

| ion formed | atom | deprotonation enthalpy (kcal/mol) |
| --- | --- | --- |
| COCC(N)C[S-] | S | 349.5 |

CC(=O)Nc1csc(C(C)C)n1:

| ion formed | atom | deprotonation enthalpy (kcal/mol) |
| --- | --- | --- |
| CC(=O)[N-]c1csc(C(C)C)n1 | N | 348.7 |
| [CH2-]C(=O)Nc1csc(C(C)C)n1 | C | 367.9 |

CC(=O)c1ccc2c(C(N)=O)c[nH]c2c1:

| ion formed | atom | deprotonation enthalpy (kcal/mol) |
| --- | --- | --- |
| CC(=O)c1ccc2c(C(N)=O)c[n-]c2c1 | N | 330.4 |
| CC(=O)c1ccc2c(C([NH-])=O)c[nH]c2c1 | N | 351.1 |
| [CH2-]C(=O)c1ccc2c(C(N)=O)c[nH]c2c1 | C | 358.8 |